Conformers, computed (gas phase, atoms numbered as in the SMILES, hydrogens last, ±0.1 kcal/mol)

C[C@H](CCc1ccc2ccccc2c1)n1ncnn1

| conformer | shape | relative energy (kcal/mol) |
| --- | --- | --- |
| 1 | C1-C2-C3-C4 177°; C2-C3-C4-C5 -64°; C3-C4-C5-C6 -73°; C1-C2-N15-N16 64° | 0.00 |
| 2 | C1-C2-C3-C4 175°; C2-C3-C4-C5 -65°; C3-C4-C5-C6 95°; C1-C2-N15-N16 65° | 0.54 |
| 3 | C1-C2-C3-C4 178°; C2-C3-C4-C5 -62°; C3-C4-C5-C6 -73°; C1-C2-N15-N16 -102° | 0.82 |
| 4 | C1-C2-C3-C4 179°; C2-C3-C4-C5 178°; C3-C4-C5-C6 -76°; C1-C2-N15-N16 64° | 1.27 |
| 5 | C1-C2-C3-C4 177°; C2-C3-C4-C5 -63°; C3-C4-C5-C6 95°; C1-C2-N15-N16 -99° | 1.28 |

C1CCC[C@H]2C[C@@H]3SCC[C@@H]3C[C@@H]2CC1

| conformer | shape | relative energy (kcal/mol) |
| --- | --- | --- |
| 1 | C4 on C5 equatorial; S8 on C7 axial; C10 on C11 equatorial; C14 on C13 equatorial | 0.00 |
| 2 | C4 on C5 equatorial; S8 on C7 axial; C10 on C11 equatorial; C14 on C13 equatorial | 1.01 |
| 3 | C4 on C5 equatorial; S8 on C7 axial; C10 on C11 equatorial; C14 on C13 equatorial | 1.34 |
| 4 | differs in other angles | 3.09 |
| 5 | differs in other angles | 5.68 |

C1CCC[C@@H]2C[C@H]3CCS[C@@H]3C[C@@H]2CC1

| conformer | shape | relative energy (kcal/mol) |
| --- | --- | --- |
| 1 | C4 on C5 axial; C8 on C7 equatorial; S10 on C11 equatorial; C14 on C13 equatorial | 0.00 |
| 2 | differs in other angles | 5.62 |
| 3 | differs in other angles | 5.87 |
| 4 | differs in other angles | 7.55 |
| 5 | differs in other angles | 7.86 |